Computed geometry and vibrations (isolated molecules, Å, at the energy minimum)

CC(=O)NC/C=C/C(=O)CC1CC1, C10H15NO2:

Frequencies (harmonic, cm-1): 23, 28, 39, 50, 55, 84, 104, 152, 161, 196, 252, 318, 338, 358, 395, 424, 462, 518, 570, 621, 630, 650, 776, 807, 812, 854, 860, 868, 916, 968, 992, 1011, 1018, 1030, 1052, 1058, 1076, 1088, 1133, 1134, 1150, 1201, 1212, 1231, 1249, 1270, 1282, 1313, 1332, 1361, 1390, 1407, 1434, 1464, 1471, 1477, 1479, 1496, 1522, 1547, 1694, 1738, 1748, 3023, 3058, 3065, 3068, 3123, 3138, 3141, 3147, 3157, 3162, 3173, 3186, 3228, 3242, 3659
Zero-point energy: 148.6 kcal/mol
Entropy at 298.15 K (vibrations below 60 cm^-1 counted as 60): 517.2 J/(mol K)
Rotational constants (GHz): 1.476, 0.284, 0.255

28
CC(=O)NC/C=C/C(=O)CC1CC1
C -4.6817 -0.7878 -1.0164
C -3.6971 0.1533 -0.3693
O -3.6275 0.2946 0.8389
N -2.9137 0.8688 -1.2233
C -1.8941 1.7678 -0.7149
C -0.6237 1.0429 -0.3912
C 0.5580 1.3446 -0.9373
C 1.8290 0.6379 -0.6530
O 2.8426 0.9757 -1.2336
C 1.8244 -0.5087 0.3391
C 3.1995 -1.0314 0.6338
C 3.4260 -1.7935 1.9071
C 3.9911 -0.4073 1.7424
H -4.6693 -1.7300 -0.4765
H -4.4739 -0.9643 -2.0696
H -5.6778 -0.3597 -0.9219
H -2.8931 0.6119 -2.1930
H -1.7128 2.5492 -1.4506
H -2.2984 2.2226 0.1886
H -0.7203 0.2327 0.3223
H 0.6484 2.1532 -1.6540
H 1.1821 -1.2965 -0.0670
H 1.3436 -0.1765 1.2631
H 3.7642 -1.3470 -0.2310
H 4.1120 -2.6260 1.8881
H 2.5837 -1.9157 2.5729
H 5.0563 -0.3038 1.6093
H 3.5229 0.3930 2.2973

O/N=C/c1ccsc1O, C5H5NO2S:

Frequencies (harmonic, cm-1): 108, 158, 162, 247, 349, 370, 376, 384, 440, 503, 588, 617, 678, 714, 715, 748, 853, 887, 969, 1004, 1044, 1109, 1221, 1283, 1297, 1380, 1452, 1490, 1516, 1595, 1664, 3136, 3214, 3263, 3486, 3843
Zero-point energy: 61.3 kcal/mol
Entropy at 298.15 K (vibrations below 60 cm^-1 counted as 60): 372.5 J/(mol K)
Rotational constants (GHz): 3.434, 0.884, 0.703

14
O/N=C/c1ccsc1O
O 3.1703 -0.0095 -0.8043
N 1.9493 -0.4130 -0.2575
C 1.0210 0.4343 -0.5174
C -0.3206 0.1979 -0.0373
C -1.4464 1.0562 -0.2420
C -2.5844 0.5821 0.3279
S -2.3268 -0.9242 1.1318
C -0.6652 -0.9159 0.6970
O 0.1298 -1.9209 1.0759
H 3.7697 -0.7107 -0.5396
H 1.2465 1.3257 -1.0966
H -1.3965 1.9842 -0.7916
H -3.5656 1.0231 0.3270
H 1.0188 -1.7093 0.7269